# Calculated conformers (isolated molecules, atoms numbered as in the SMILES, hydrogens last, machine-learned potential, ±0.004 eV)

## NC[C@@H]1O[C@@]23OCC[C@@H]2NCC[C@H]3[C@H]1SCC1(N)CCCCC1

conformer: shape | energy above the lowest (eV)
1: H24-N1-C2-C3 176°; N1-C2-C3-O4 178°; C13-C14-S15-C16 -86°; C14-S15-C16-C17 -92°; S15-C16-C17-N18 61°; hydrogen bond N18-H···N1 2.26 Å | 0.000
2: H24-N1-C2-C3 54°; N1-C2-C3-O4 -60°; C13-C14-S15-C16 -67°; C14-S15-C16-C17 -95°; S15-C16-C17-N18 -60° | 0.014
3: H24-N1-C2-C3 74°; N1-C2-C3-O4 60°; C13-C14-S15-C16 -81°; C14-S15-C16-C17 -97°; S15-C16-C17-N18 -180° | 0.018
4: H24-N1-C2-C3 -53°; N1-C2-C3-O4 -173°; C13-C14-S15-C16 -66°; C14-S15-C16-C17 -172°; S15-C16-C17-N18 -178° | 0.194
5: H24-N1-C2-C3 -72°; N1-C2-C3-O4 -69°; C13-C14-S15-C16 -168°; C14-S15-C16-C17 92°; S15-C16-C17-N18 59° | 0.197

## NC[C@@H]1O[C@@]23OCC[C@H]2NCC[C@@H]3[C@H]1SCC1(N)CCCCC1

1: H24-N1-C2-C3 61°; N1-C2-C3-O4 -62°; C13-C14-S15-C16 -88°; C14-S15-C16-C17 -99°; S15-C16-C17-N18 56° | 0.000
2: H24-N1-C2-C3 61°; N1-C2-C3-O4 177°; C13-C14-S15-C16 -85°; C14-S15-C16-C17 -94°; S15-C16-C17-N18 -58° | 0.054
3: H24-N1-C2-C3 74°; N1-C2-C3-O4 -173°; C13-C14-S15-C16 173°; C14-S15-C16-C17 87°; S15-C16-C17-N18 -57° | 0.060
4: H24-N1-C2-C3 60°; N1-C2-C3-O4 -60°; C13-C14-S15-C16 -169°; C14-S15-C16-C17 95°; S15-C16-C17-N18 -177° | 0.099
5: H24-N1-C2-C3 70°; N1-C2-C3-O4 78°; C13-C14-S15-C16 -179°; C14-S15-C16-C17 87°; S15-C16-C17-N18 -58° | 0.103

## O=C(Nc1ccccc1)n1nnnc1F

1: O1-C2-N3-C4 0°; C2-N3-C4-C5 -1°; O1-C2-N10-N11 -180°; hydrogen bond N3-H···N11 2.14 Å | 0.000
2: O1-C2-N3-C4 0°; C2-N3-C4-C5 0°; O1-C2-N10-N11 0° | 0.259